## Calculated effects of one substituent (isolated molecules, 298.15 K, ±2 kJ/mol)

### Bond dissociation enthalpy

substituent: molecule | product | bond dissociation enthalpy (kJ/mol)
tert-butyl: CC(C)(C)c1cccc2cc(F)[nH]c12 | CC(C)(C)c1cccc2c1[N]C(F)=C2 + [H] | 353
H: Fc1cc2ccccc2[nH]1 | FC1=Cc2ccccc2[N]1 + [H] | 360
acetoxy: CC(=O)Oc1cccc2cc(F)[nH]c12 | CC(=O)Oc1cccc2c1[N]C(F)=C2 + [H] | 368
acetyl: CC(=O)c1cccc2cc(F)[nH]c12 | CC(=O)c1cccc2c1[N]C(F)=C2 + [H] | 386
benzyl: Fc1cc2cccc(Cc3ccccc3)c2[nH]1 | FC1=Cc2cccc(Cc3ccccc3)c2[N]1 + [H] | 363
methyl: Cc1cccc2cc(F)[nH]c12 | Cc1cccc2c1[N]C(F)=C2 + [H] | 358
methoxycarbonyl: COC(=O)c1cccc2cc(F)[nH]c12 | COC(=O)c1cccc2c1[N]C(F)=C2 + [H] | 397
cyclopropyl: Fc1cc2cccc(C3CC3)c2[nH]1 | FC1=Cc2cccc(C3CC3)c2[N]1 + [H] | 357
formyl: O=Cc1cccc2cc(F)[nH]c12 | O=Cc1cccc2c1[N]C(F)=C2 + [H] | 386
methylsulfonyl: CS(=O)(=O)c1cccc2cc(F)[nH]c12 | CS(=O)(=O)c1cccc2c1[N]C(F)=C2 + [H] | 387
hydroxy: Oc1cccc2cc(F)[nH]c12 | Oc1cccc2c1[N]C(F)=C2 + [H] | 346
ethyl: CCc1cccc2cc(F)[nH]c12 | CCc1cccc2c1[N]C(F)=C2 + [H] | 356
amino: Nc1cccc2cc(F)[nH]c12 | Nc1cccc2c1[N]C(F)=C2 + [H] | 340
vinyl: C=Cc1cccc2cc(F)[nH]c12 | C=Cc1cccc2c1[N]C(F)=C2 + [H] | 357
bromo: Fc1cc2cccc(Br)c2[nH]1 | FC1=Cc2cccc(Br)c2[N]1 + [H] | 372
trifluoromethyl: Fc1cc2cccc(C(F)(F)F)c2[nH]1 | FC1=Cc2cccc(C(F)(F)F)c2[N]1 + [H] | 380
fluoro: Fc1cc2cccc(F)c2[nH]1 | FC1=Cc2cccc(F)c2[N]1 + [H] | 367
methoxy: COc1cccc2cc(F)[nH]c12 | COc1cccc2c1[N]C(F)=C2 + [H] | 371
phenyl: Fc1cc2cccc(-c3ccccc3)c2[nH]1 | FC1=Cc2cccc(-c3ccccc3)c2[N]1 + [H] | 364
acetamido: CC(=O)Nc1cccc2cc(F)[nH]c12 | CC(=O)Nc1cccc2c1[N]C(F)=C2 + [H] | 357
ethynyl: C#Cc1cccc2cc(F)[nH]c12 | C#Cc1cccc2c1[N]C(F)=C2 + [H] | 373
nitro: O=[N+]([O-])c1cccc2cc(F)[nH]c12 | O=[N+]([O-])c1cccc2c1[N]C(F)=C2 + [H] | 405
hydroxymethyl: OCc1cccc2cc(F)[nH]c12 | OCc1cccc2c1[N]C(F)=C2 + [H] | 370
mercapto: Fc1cc2cccc(S)c2[nH]1 | FC1=Cc2cccc(S)c2[N]1 + [H] | 356
methylthio: CSc1cccc2cc(F)[nH]c12 | CSc1cccc2c1[N]C(F)=C2 + [H] | 363
cyano: N#Cc1cccc2cc(F)[nH]c12 | N#Cc1cccc2c1[N]C(F)=C2 + [H] | 378
chloro: Fc1cc2cccc(Cl)c2[nH]1 | FC1=Cc2cccc(Cl)c2[N]1 + [H] | 371
carbamoyl: NC(=O)c1cccc2cc(F)[nH]c12 | NC(=O)c1cccc2c1[N]C(F)=C2 + [H] | 366
isopropyl: CC(C)c1cccc2cc(F)[nH]c12 | CC(C)c1cccc2c1[N]C(F)=C2 + [H] | 353
aminomethyl: NCc1cccc2cc(F)[nH]c12 | NCc1cccc2c1[N]C(F)=C2 + [H] | 371
dimethylamino: CN(C)c1cccc2cc(F)[nH]c12 | CN(C)c1cccc2c1[N]C(F)=C2 + [H] | 349
carboxy: O=C(O)c1cccc2cc(F)[nH]c12 | O=C(O)c1cccc2c1[N]C(F)=C2 + [H] | 398

methyl: Cc1cccc(NCN(C)C)c1 | Cc1c[c]ccc1 + CN(C)C[NH] | 421
isopropyl: CC(C)c1cccc(NCN(C)C)c1 | CC(C)c1c[c]ccc1 + CN(C)C[NH] | 423
aminomethyl: CN(C)CNc1cccc(CN)c1 | CN(C)C[NH] + NCc1c[c]ccc1 | 422
methoxy: COc1cccc(NCN(C)C)c1 | COc1c[c]ccc1 + CN(C)C[NH] | 423
ethynyl: C#Cc1cccc(NCN(C)C)c1 | C#Cc1c[c]ccc1 + CN(C)C[NH] | 425
cyclopropyl: CN(C)CNc1cccc(C2CC2)c1 | CN(C)C[NH] + [c]1cccc(C2CC2)c1 | 423
formyl: CN(C)CNc1cccc(C=O)c1 | CN(C)C[NH] + O=Cc1c[c]ccc1 | 427
benzyl: CN(C)CNc1cccc(Cc2ccccc2)c1 | CN(C)C[NH] + [c]1cccc(Cc2ccccc2)c1 | 422
H: CN(C)CNc1ccccc1 | CN(C)C[NH] + [c]1ccccc1 | 420
acetamido: CC(=O)Nc1cccc(NCN(C)C)c1 | CC(=O)Nc1c[c]ccc1 + CN(C)C[NH] | 424
phenyl: CN(C)CNc1cccc(-c2ccccc2)c1 | CN(C)C[NH] + [c]1cccc(-c2ccccc2)c1 | 423
carboxy: CN(C)CNc1cccc(C(=O)O)c1 | CN(C)C[NH] + O=C(O)c1c[c]ccc1 | 427
mercapto: CN(C)CNc1cccc(S)c1 | CN(C)C[NH] + Sc1c[c]ccc1 | 425
vinyl: C=Cc1cccc(NCN(C)C)c1 | C=Cc1c[c]ccc1 + CN(C)C[NH] | 422
carbamoyl: CN(C)CNc1cccc(C(N)=O)c1 | CN(C)C[NH] + NC(=O)c1c[c]ccc1 | 427
nitro: CN(C)CNc1cccc([N+](=O)[O-])c1 | CN(C)C[NH] + O=[N+]([O-])c1c[c]ccc1 | 431
fluoro: CN(C)CNc1cccc(F)c1 | CN(C)C[NH] + Fc1c[c]ccc1 | 424
methylthio: CSc1cccc(NCN(C)C)c1 | CSc1c[c]ccc1 + CN(C)C[NH] | 422
ethyl: CCc1cccc(NCN(C)C)c1 | CCc1c[c]ccc1 + CN(C)C[NH] | 422
dimethylamino: CN(C)CNc1cccc(N(C)C)c1 | CN(C)C[NH] + CN(C)c1c[c]ccc1 | 420
tert-butyl: CN(C)CNc1cccc(C(C)(C)C)c1 | CN(C)C[NH] + CC(C)(C)c1c[c]ccc1 | 422
bromo: CN(C)CNc1cccc(Br)c1 | CN(C)C[NH] + Brc1c[c]ccc1 | 424
amino: CN(C)CNc1cccc(N)c1 | CN(C)C[NH] + Nc1c[c]ccc1 | 423
methoxycarbonyl: COC(=O)c1cccc(NCN(C)C)c1 | COC(=O)c1c[c]ccc1 + CN(C)C[NH] | 426
hydroxy: CN(C)CNc1cccc(O)c1 | CN(C)C[NH] + Oc1c[c]ccc1 | 424
acetyl: CC(=O)c1cccc(NCN(C)C)c1 | CC(=O)c1c[c]ccc1 + CN(C)C[NH] | 425
hydroxymethyl: CN(C)CNc1cccc(CO)c1 | CN(C)C[NH] + OCc1c[c]ccc1 | 423
chloro: CN(C)CNc1cccc(Cl)c1 | CN(C)C[NH] + Clc1c[c]ccc1 | 424
cyano: CN(C)CNc1cccc(C#N)c1 | CN(C)C[NH] + N#Cc1c[c]ccc1 | 430
acetoxy: CC(=O)Oc1cccc(NCN(C)C)c1 | CC(=O)Oc1c[c]ccc1 + CN(C)C[NH] | 427
methylsulfonyl: CN(C)CNc1cccc(S(C)(=O)=O)c1 | CN(C)C[NH] + CS(=O)(=O)c1c[c]ccc1 | 431
trifluoromethyl: CN(C)CNc1cccc(C(F)(F)F)c1 | CN(C)C[NH] + FC(F)(F)c1c[c]ccc1 | 428

### Proton affinity

substituent: molecule | product | proton affinity (kJ/mol)
ethynyl: C#Cc1cnc(Cc2ccccc2)cn1 | C#Cc1c[nH+]c(Cc2ccccc2)cn1 | 920
methoxy: COc1cnc(Cc2ccccc2)cn1 | COc1c[nH+]c(Cc2ccccc2)cn1 | 939
ethyl: CCc1cnc(Cc2ccccc2)cn1 | CCc1c[nH+]c(Cc2ccccc2)cn1 | 941
vinyl: C=Cc1cnc(Cc2ccccc2)cn1 | C=Cc1c[nH+]c(Cc2ccccc2)cn1 | 937
dimethylamino: CN(C)c1cnc(Cc2ccccc2)cn1 | CN(C)c1c[nH+]c(Cc2ccccc2)cn1 | 969
methylsulfonyl: CS(=O)(=O)c1cnc(Cc2ccccc2)cn1 | CS(=O)(=O)c1c[nH+]c(Cc2ccccc2)cn1 | 898
acetyl: CC(=O)c1cnc(Cc2ccccc2)cn1 | CC(=O)c1c[nH+]c(Cc2ccccc2)cn1 | 918
acetoxy: CC(=O)Oc1cnc(Cc2ccccc2)cn1 | CC(=O)Oc1c[nH+]c(Cc2ccccc2)cn1 | 930
nitro: O=[N+]([O-])c1cnc(Cc2ccccc2)cn1 | O=[N+]([O-])c1c[nH+]c(Cc2ccccc2)cn1 | 875
cyano: N#Cc1cnc(Cc2ccccc2)cn1 | N#Cc1c[nH+]c(Cc2ccccc2)cn1 | 877
isopropyl: CC(C)c1cnc(Cc2ccccc2)cn1 | CC(C)c1c[nH+]c(Cc2ccccc2)cn1 | 943
trifluoromethyl: FC(F)(F)c1cnc(Cc2ccccc2)cn1 | FC(F)(F)c1c[nH+]c(Cc2ccccc2)cn1 | 893
cyclopropyl: c1ccc(Cc2cnc(C3CC3)cn2)cc1 | c1ccc(Cc2cnc(C3CC3)c[nH+]2)cc1 | 937
methoxycarbonyl: COC(=O)c1cnc(Cc2ccccc2)cn1 | COC(=O)c1c[nH+]c(Cc2ccccc2)cn1 | 921
aminomethyl: NCc1cnc(Cc2ccccc2)cn1 | NCc1c[nH+]c(Cc2ccccc2)cn1 | 951
carbamoyl: NC(=O)c1cnc(Cc2ccccc2)cn1 | NC(=O)c1c[nH+]c(Cc2ccccc2)cn1 | 919
amino: Nc1cnc(Cc2ccccc2)cn1 | Nc1c[nH+]c(Cc2ccccc2)cn1 | 951
formyl: O=Cc1cnc(Cc2ccccc2)cn1 | O=Cc1c[nH+]c(Cc2ccccc2)cn1 | 905
acetamido: CC(=O)Nc1cnc(Cc2ccccc2)cn1 | CC(=O)Nc1c[nH+]c(Cc2ccccc2)cn1 | 949
hydroxy: Oc1cnc(Cc2ccccc2)cn1 | Oc1c[nH+]c(Cc2ccccc2)cn1 | 927
bromo: Brc1cnc(Cc2ccccc2)cn1 | Brc1c[nH+]c(Cc2ccccc2)cn1 | 906
carboxy: O=C(O)c1cnc(Cc2ccccc2)cn1 | O=C(O)c1c[nH+]c(Cc2ccccc2)cn1 | 901
chloro: Clc1cnc(Cc2ccccc2)cn1 | Clc1c[nH+]c(Cc2ccccc2)cn1 | 905
fluoro: Fc1cnc(Cc2ccccc2)cn1 | Fc1c[nH+]c(Cc2ccccc2)cn1 | 899
mercapto: Sc1cnc(Cc2ccccc2)cn1 | Sc1c[nH+]c(Cc2ccccc2)cn1 | 925
H: c1ccc(Cc2cnccn2)cc1 | c1ccc(Cc2cncc[nH+]2)cc1 | 924
tert-butyl: CC(C)(C)c1cnc(Cc2ccccc2)cn1 | CC(C)(C)c1c[nH+]c(Cc2ccccc2)cn1 | 948
methylthio: CSc1cnc(Cc2ccccc2)cn1 | CSc1c[nH+]c(Cc2ccccc2)cn1 | 938
hydroxymethyl: OCc1cnc(Cc2ccccc2)cn1 | OCc1c[nH+]c(Cc2ccccc2)cn1 | 940
methyl: Cc1cnc(Cc2ccccc2)cn1 | Cc1c[nH+]c(Cc2ccccc2)cn1 | 938